Distorted molecules: calculated positions (Å), displacements from the relaxed shape (Å), forces (kcal/mol/Å, ±0.2) and work on the way back, half of force times distance (kcal/mol); atoms in the order of the SMILES, hydrogens last

O=C(CC1CCC1)[C@H](O)Br:

{"atoms": ["O", "C", "C", "C", "C", "C", "C", "C", "O", "Br", "H", "H", "H", "H", "H", "H", "H", "H", "H", "H", "H"],
 "positions": [[-1.554, 1.042, 1.334], [-0.73, 1.452, 0.564], [0.568, 0.763, 0.218], [0.522, -0.708, 0.457], [-0.411, -1.581, -0.428], [0.678, -2.717, -0.369], [1.707, -1.607, 0.028], [-1.034, 2.783, -0.187], [-2.016, 3.437, 0.48], [-1.567, 2.165, -1.978], [1.324, 1.263, 0.864], [0.82, 0.984, -0.805], [0.279, -0.904, 1.513], [-1.428, -1.838, -0.021], [-0.485, -1.162, -1.384], [0.48, -3.407, 0.432], [0.891, -3.234, -1.305], [2.469, -1.845, 0.766], [2.165, -1.162, -0.851], [-0.153, 3.397, -0.361], [-2.554, 2.809, 0.968]],
 "displacements": [[-0.009, -0.012, -0.002], [-0.004, -0.009, 0.022], [0.001, 0.0, -0.015], [0.017, 0.017, -0.035], [0.002, 0.006, -0.025], [0.003, -0.033, 0.007], [0.012, -0.011, -0.002], [-0.001, 0.007, -0.025], [0.003, -0.027, 0.02], [-0.003, -0.017, 0.025], [-0.006, 0.025, 0.004], [-0.022, 0.016, -0.001], [-0.001, 0.009, -0.028], [-0.025, -0.01, 0.005], [0.02, -0.016, 0.013], [-0.025, -0.017, -0.001], [0.028, -0.001, -0.01], [0.01, 0.004, 0.004], [-0.006, -0.001, -0.002], [0.015, -0.006, -0.016], [-0.038, 0.004, -0.003]],
 "forces": [[-7.2, -4.3, 10.9], [12.7, 10.3, -28.5], [1.9, 13.5, 19.3], [-7.0, -24.6, 17.6], [-6.0, -27.0, 46.1], [1.9, 30.2, -13.7], [-11.8, -0.5, 1.4], [-1.7, -21.0, 27.4], [4.2, 25.7, -12.3], [-3.2, -0.4, -7.6], [-4.9, -6.7, -7.9], [3.2, 4.1, -10.6], [1.7, 1.8, -6.4], [23.0, 9.1, -10.6], [-5.3, 11.7, -35.1], [0.3, -6.2, 5.9], [-2.6, -2.6, 4.8], [0.3, 0.8, -0.1], [4.4, -3.8, -4.3], [-5.4, 1.9, 2.1], [1.4, -11.9, 1.6]],
 "work": [[0.0], [0.4], [0.1], [0.6], [0.7], [0.5], [0.1], [0.4], [0.5], [0.1], [0.1], [0.0], [-0.1], [0.4], [0.4], [0.0], [0.1], [0.0], [0.0], [0.1], [0.1]]}

Sum of the work: 4.2 kcal/mol. Energy above the relaxed shape: 4.1 kcal/mol

CC(=O)N[C@H]1C(=O)NC(=O)[C@H]1C:

{"atoms": ["C", "C", "O", "N", "C", "C", "O", "N", "C", "O", "C", "C", "H", "H", "H", "H", "H", "H", "H", "H", "H", "H"],
 "positions": [[-3.326, 0.488, -0.014], [-1.914, 0.55, 0.354], [-1.54, 1.53, 1.008], [-0.999, -0.35, 0.102], [0.273, -0.468, 0.732], [0.945, -1.8, 0.38], [0.467, -2.787, 0.296], [2.297, -1.547, 0.292], [2.594, -0.181, 0.235], [3.642, 0.237, 0.127], [1.29, 0.581, 0.24], [1.041, 1.119, -1.165], [-3.422, -0.464, -0.842], [-3.911, 0.199, 0.741], [-3.713, 1.338, -0.554], [-1.431, -1.299, -0.283], [0.18, -0.299, 1.748], [3.011, -2.319, 0.144], [1.346, 1.454, 0.897], [0.948, 0.304, -1.907], [1.858, 1.723, -1.479], [0.125, 1.712, -1.313]],
 "displacements": [[-0.024, 0.053, 0.075], [-0.026, -0.056, -0.048], [-0.023, -0.059, -0.011], [0.027, 0.056, -0.003], [-0.005, -0.052, 0.023], [0.007, -0.039, -0.065], [0.082, 0.042, -0.054], [0.01, -0.025, -0.038], [-0.016, -0.011, 0.011], [-0.088, -0.017, 0.015], [-0.016, -0.03, 0.036], [-0.007, 0.018, 0.051], [-0.02, -0.088, -0.035], [0.03, -0.035, -0.027], [-0.085, -0.029, -0.015], [-0.052, -0.008, -0.064], [-0.008, 0.011, -0.046], [0.041, -0.064, -0.082], [-0.035, -0.006, 0.019], [0.007, 0.038, 0.003], [-0.024, 0.005, 0.066], [-0.013, 0.02, -0.069]],
 "forces": [[26.0, -78.7, -148.0], [19.2, 86.5, 58.4], [-4.3, 11.3, 3.3], [-40.7, -145.8, -66.2], [12.7, 33.3, -57.6], [107.8, 225.1, 40.0], [-130.3, -249.3, -27.6], [29.6, -23.2, -6.5], [-124.4, -56.0, 8.3], [152.2, 63.8, -13.5], [-10.7, 13.6, -0.6], [-22.3, -19.3, -21.2], [-0.7, 55.7, 46.5], [-49.7, -18.1, 71.7], [5.9, 9.0, 5.7], [36.5, 58.5, 23.6], [-4.9, -4.9, 53.6], [-32.0, 37.2, 6.3], [1.5, -8.6, 2.9], [3.8, 3.3, 8.2], [17.8, 11.6, -3.0], [6.8, -4.9, 15.5]],
 "work": [[7.9], [4.1], [0.3], [4.5], [1.6], [5.3], [9.8], [-0.6], [-1.3], [7.3], [0.1], [0.6], [3.3], [1.4], [0.4], [1.9], [1.2], [2.1], [0.0], [-0.1], [0.3], [0.6]]}

Sum of the work: 50.9 kcal/mol. Energy above the relaxed shape: 50.8 kcal/mol

CC(=O)O[C@H]1CC[C@@H](CCl)C1:

{"atoms": ["C", "C", "O", "O", "C", "C", "C", "C", "C", "Cl", "C", "H", "H", "H", "H", "H", "H", "H", "H", "H", "H", "H", "H", "H"],
 "positions": [[0.403, -3.155, -0.955], [1.116, -2.141, -0.133], [2.265, -2.084, 0.151], [0.221, -1.136, 0.23], [0.819, -0.046, 0.968], [1.438, 0.952, 0.024], [0.262, 1.613, -0.693], [-0.845, 1.664, 0.322], [-2.194, 1.134, -0.221], [-2.753, 2.161, -1.544], [-0.355, 0.726, 1.493], [-0.002, -2.707, -1.865], [-0.421, -3.564, -0.445], [1.139, -3.993, -1.204], [1.404, -0.469, 1.728], [1.984, 1.69, 0.67], [2.206, 0.494, -0.669], [-0.013, 0.997, -1.558], [0.493, 2.597, -1.078], [-1.017, 2.649, 0.656], [-2.942, 1.149, 0.517], [-2.084, 0.108, -0.58], [-0.03, 1.375, 2.343], [-1.173, 0.066, 1.912]],
 "displacements": [[-0.015, 0.013, 0.01], [0.01, -0.032, 0.024], [-0.007, 0.021, 0.008], [-0.018, 0.006, 0.028], [0.022, -0.004, 0.008], [-0.026, 0.004, 0.004], [-0.018, 0.014, 0.006], [0.018, 0.026, -0.021], [-0.017, 0.003, -0.007], [-0.005, 0.009, 0.025], [0.031, -0.01, -0.015], [-0.02, 0.02, 0.01], [-0.004, 0.015, -0.043], [0.012, -0.043, 0.007], [-0.056, -0.018, 0.01], [-0.016, 0.009, 0.045], [0.025, 0.021, -0.024], [0.011, 0.013, -0.012], [-0.023, 0.011, 0.012], [0.002, -0.007, -0.042], [0.022, -0.001, -0.019], [-0.014, -0.013, 0.022], [0.012, 0.028, 0.001], [-0.009, -0.006, 0.029]],
 "forces": [[44.9, -28.5, -25.8], [-42.8, 38.2, -1.3], [25.7, -9.0, 5.5], [16.7, -25.4, -10.1], [-36.9, 4.7, -26.1], [49.1, 4.9, -6.0], [13.5, -9.1, -16.2], [-25.9, -50.5, 8.2], [39.2, -2.4, -7.7], [-4.8, 3.4, -9.2], [-32.8, 20.5, 31.0], [6.6, 0.9, 1.6], [-22.3, -10.7, 19.0], [-25.6, 28.3, 4.8], [26.8, -6.8, 20.2], [-9.0, -11.1, -13.9], [-20.2, 11.6, 17.7], [-1.8, 2.7, 4.3], [4.9, 3.6, -2.2], [-2.7, 25.6, 12.9], [-20.9, 2.4, 22.3], [0.9, 4.4, -2.7], [-2.6, -11.9, -13.4], [20.0, 14.2, -12.9]],
 "work": [[0.7], [0.8], [0.2], [0.4], [0.5], [0.6], [0.2], [1.0], [0.3], [0.1], [0.8], [0.0], [0.4], [0.7], [0.6], [0.3], [0.3], [0.0], [0.0], [0.4], [0.4], [0.1], [0.2], [0.3]]}

Sum of the work: 9.5 kcal/mol. Energy above the relaxed shape: 9.6 kcal/mol

O=C(/C=C(/O)c1ccc(C(F)(F)F)cc1)CCCl:

{"atoms": ["O", "C", "C", "C", "O", "C", "C", "C", "C", "C", "F", "F", "F", "C", "C", "C", "C", "Cl", "H", "H", "H", "H", "H", "H", "H", "H", "H", "H"],
 "positions": [[0.278, -1.742, 0.235], [-0.661, -1.875, 1.046], [-1.465, -0.726, 1.531], [-1.315, 0.531, 1.185], [-2.106, 1.413, 1.858], [-0.418, 1.138, 0.17], [-0.436, 0.676, -1.137], [0.356, 1.306, -2.059], [1.214, 2.358, -1.699], [2.092, 2.99, -2.721], [3.033, 2.121, -3.214], [2.718, 4.051, -2.241], [1.411, 3.328, -3.798], [1.237, 2.789, -0.351], [0.474, 2.133, 0.572], [-1.029, -3.227, 1.558], [-0.128, -4.332, 1.04], [-0.618, -5.978, 1.733], [-2.214, -0.97, 2.238], [-1.959, 2.272, 1.491], [-1.074, -0.144, -1.439], [0.378, 1.016, -3.061], [1.955, 3.539, -0.059], [0.51, 2.461, 1.608], [-2.09, -3.429, 1.334], [-1.009, -3.192, 2.686], [0.939, -4.144, 1.397], [-0.126, -4.365, 0.013]],
 "displacements": [[0.003, 0.021, -0.009], [-0.012, 0.003, 0.015], [0.003, 0.041, 0.003], [-0.003, 0.0, -0.023], [-0.039, -0.022, -0.025], [-0.02, 0.026, -0.031], [-0.006, -0.015, -0.008], [-0.018, -0.002, 0.011], [-0.01, 0.014, -0.014], [-0.006, 0.011, 0.006], [-0.002, -0.01, -0.048], [-0.01, -0.012, 0.027], [0.025, -0.027, 0.0], [-0.033, 0.023, 0.015], [0.024, -0.021, -0.004], [-0.003, 0.01, -0.031], [-0.018, -0.009, -0.037], [-0.005, -0.069, 0.002], [0.011, 0.029, -0.028], [-0.01, -0.028, 0.013], [0.01, -0.027, -0.023], [0.033, 0.026, 0.042], [0.018, -0.023, 0.014], [0.019, -0.01, -0.002], [-0.027, 0.021, 0.015], [-0.009, 0.0, 0.007], [0.023, 0.015, 0.009], [0.012, 0.032, 0.016]],
 "forces": [[-29.8, -8.1, 28.2], [32.6, 25.8, -37.7], [16.7, -60.5, -7.1], [-0.5, 39.6, -4.7], [0.5, -9.6, 3.6], [0.1, -17.7, 18.0], [-8.3, 2.7, 1.2], [25.5, 26.5, 9.4], [-15.2, -7.0, 35.0], [14.1, -27.8, -11.5], [-6.5, 10.8, 19.4], [6.1, 5.7, -2.2], [-14.5, 16.5, -12.5], [26.9, -5.3, -39.5], [-21.8, 6.0, 14.3], [-15.9, -14.4, 34.7], [32.3, 3.3, 75.1], [5.3, 27.3, -13.4], [-14.4, -0.2, 14.9], [0.3, 19.4, -6.6], [0.7, 2.5, 3.5], [-3.7, -14.2, -32.5], [-2.9, 3.4, 1.8], [-1.1, -5.1, -2.9], [7.5, 1.4, -2.5], [2.1, -1.4, -22.7], [-33.9, -9.2, -11.9], [-2.5, -10.1, -51.6]],
 "work": [[0.3], [0.4], [1.2], [-0.1], [-0.1], [0.5], [0.0], [0.2], [0.2], [0.2], [0.5], [0.1], [0.4], [0.8], [0.4], [0.6], [1.7], [1.0], [0.3], [0.3], [0.1], [0.9], [0.1], [0.0], [0.1], [0.1], [0.5], [0.6]]}

Sum of the work: 11.3 kcal/mol. Energy above the relaxed shape: 11.4 kcal/mol

C[Si](C)(C)CCB(O)O:

{"atoms": ["C", "Si", "C", "C", "C", "C", "B", "O", "O", "H", "H", "H", "H", "H", "H", "H", "H", "H", "H", "H", "H", "H", "H", "H"],
 "positions": [[2.052, -1.715, -0.707], [0.849, -0.778, 0.142], [0.257, -1.697, 1.643], [1.393, 0.949, 0.574], [-0.656, -0.578, -0.974], [-1.865, 0.322, -0.409], [-1.548, 1.872, -0.588], [-0.769, 2.275, -1.601], [-2.163, 2.819, 0.314], [2.956, -1.787, -0.139], [1.792, -2.743, -1.012], [2.417, -1.177, -1.628], [1.14, -1.849, 2.383], [-0.137, -2.754, 1.461], [-0.472, -1.118, 2.207], [0.635, 1.511, 1.227], [1.676, 1.48, -0.257], [2.36, 0.869, 1.288], [-0.383, -0.246, -1.881], [-1.122, -1.603, -1.097], [-2.821, 0.118, -1.005], [-2.039, 0.153, 0.697], [-0.71, 3.259, -1.698], [-2.679, 2.445, 1.007]],
 "displacements": [[-0.048, -0.016, 0.019], [0.098, -0.019, -0.021], [0.005, -0.001, -0.061], [0.001, 0.024, -0.091], [0.081, 0.022, -0.006], [-0.019, 0.0, 0.025], [0.004, 0.011, -0.006], [-0.004, -0.018, 0.006], [-0.08, 0.0, 0.071], [-0.011, 0.062, -0.057], [0.042, -0.062, 0.035], [-0.016, -0.019, -0.015], [0.038, -0.027, 0.006], [-0.012, -0.065, 0.004], [0.057, 0.054, -0.052], [-0.01, 0.01, 0.012], [-0.012, -0.032, -0.052], [0.097, 0.049, -0.027], [0.021, -0.008, 0.062], [0.006, 0.006, 0.035], [-0.045, -0.022, -0.018], [0.048, 0.076, 0.09], [-0.02, 0.009, -0.084], [-0.057, -0.006, 0.065]],
 "forces": [[54.7, -22.7, -62.0], [-71.1, 28.7, 19.0], [30.5, -34.8, 35.7], [23.0, -23.7, 110.8], [-67.3, -44.6, 86.8], [14.9, 1.2, -5.7], [-44.3, 4.9, 49.0], [7.0, 45.0, -11.6], [40.4, -7.9, -53.3], [14.6, -5.1, 14.8], [-3.3, 11.8, 4.0], [-13.2, -11.3, 14.1], [-29.6, 5.7, -25.7], [8.4, 34.5, 0.8], [-5.1, -2.3, -0.5], [21.8, -16.8, -26.9], [11.6, 34.5, -44.3], [-45.1, 5.0, -35.5], [19.9, 28.8, -77.7], [17.4, 18.6, -1.6], [26.8, 2.1, 22.4], [-1.2, -4.7, -28.9], [-2.1, -32.8, 6.5], [-8.6, -14.0, 9.9]],
 "work": [[1.7], [4.0], [1.0], [5.3], [3.5], [0.2], [0.2], [0.5], [3.5], [0.7], [0.4], [-0.1], [0.7], [1.2], [0.2], [0.4], [-0.5], [1.6], [2.3], [-0.1], [0.8], [1.5], [0.4], [-0.6]]}

Sum of the work: 28.6 kcal/mol. Energy above the relaxed shape: 28.7 kcal/mol